Enthalpies of isomers of C5H8N2O2, calculated (isolated molecules, 298.15 K, from a machine-learned potential, ±0.19 kcal/mol):

isomer: relative enthalpy (kcal/mol)
- C=CC/C=N\C[N+](=O)[O-]: 2.9
- C=CC/C=N/C[N+](=O)[O-]: 0.0